Computed bonds broken and formed (isolated molecules, 298.15 K, bond dissociation enthalpies in kJ/mol, ±2 kJ/mol)

COC(C#N)(Cc1ccc(C(F)(F)F)cc1)OC + ammonia, N -> methylamine, CN + COC(O)(C#N)Cc1ccc(C(F)(F)F)cc1: ΔH -3.8 kJ/mol
  broken: C-O in COC(C#N)(Cc1ccc(C(F)(F)F)cc1)OC 360.1, N-H in ammonia, N 448.6
  formed: C-N in methylamine, CN 352.4, O-H in COC(O)(C#N)Cc1ccc(C(F)(F)F)cc1 460.1

COC(C)(CCO)OC + hydrogen bromide, Br -> OCCBr + COC(C)OC: ΔH 31.7 kJ/mol
  broken: C-C in COC(C)(CCO)OC 371.5, Br-H in hydrogen bromide, Br 364.7
  formed: C-Br in OCCBr 302.7, C-H in COC(C)OC 401.8